**Computed geometry and vibrations (gas phase, Å, at the energy minimum)**

COc1ccc(NC(=O)NC(F)(F)F)cc1, C9H9F3N2O2

Harmonic vibrations (cm^-1): 21, 32, 57, 79, 87, 112, 155, 180, 257, 266, 274, 341, 382, 406, 424, 449, 457, 509, 518, 526, 547, 566, 612, 644, 690, 720, 721, 771, 811, 821, 843, 886, 920, 950, 972, 1029, 1042, 1085, 1136, 1162, 1183, 1197, 1209, 1215, 1262, 1273, 1287, 1336, 1338, 1386, 1450, 1480, 1486, 1507, 1518, 1556, 1598, 1654, 1672, 1791, 3021, 3089, 3159, 3171, 3210, 3220, 3255, 3619, 3642
Zero-point energy: 114.7 kcal/mol
Entropy at 298.15 K (vibrations below 60 cm^-1 counted as 60): 508.5 J/(mol K)
Rotational constants (GHz): 1.642, 0.204, 0.188

25
COc1ccc(NC(=O)NC(F)(F)F)cc1
O -0.2949 -0.2010 2.9410
H 1.4632 1.3506 -1.2320
H 1.6536 1.3492 1.0150
C 0.2281 -0.0034 -2.3231
H -2.3512 -2.7922 -4.4234
C -0.6524 -0.8942 0.1638
C -0.7275 -1.0185 -2.2512
H -0.9932 -1.2426 1.1235
N 1.2791 1.3525 3.4265
H -3.0429 -2.1992 -2.8979
C 0.5357 0.5688 2.5127
C -1.1639 -1.4568 -1.0076
H -1.7432 -3.4168 -2.8751
N 0.8782 0.7422 1.2136
C -2.1307 -2.5375 -3.3924
O -1.1641 -1.5070 -3.4432
F 2.7479 2.6129 2.2451
F 2.2582 3.1516 4.2823
H 0.9179 1.2468 4.3612
C 1.7678 2.6363 3.1626
H 0.5604 0.3340 -3.2939
C 0.7292 0.5572 -1.1656
F 0.8494 3.4911 2.6909
C 0.2960 0.1162 0.0885
H -1.9007 -2.2399 -0.9214

COc1ccc(NC(=O)NSC)cc1, C9H12N2O2S

Harmonic vibrations (cm^-1): 25, 33, 71, 79, 98, 112, 170, 173, 190, 264, 272, 310, 332, 382, 424, 425, 475, 507, 523, 524, 590, 632, 645, 710, 721, 758, 800, 820, 843, 878, 909, 948, 973, 976, 980, 1029, 1045, 1086, 1134, 1183, 1195, 1213, 1249, 1272, 1285, 1335, 1348, 1361, 1376, 1448, 1466, 1480, 1488, 1506, 1518, 1554, 1585, 1646, 1672, 1768, 3019, 3042, 3086, 3138, 3147, 3157, 3168, 3208, 3218, 3251, 3574, 3607
Zero-point energy: 129.3 kcal/mol
Entropy at 298.15 K (vibrations below 60 cm^-1 counted as 60): 504.1 J/(mol K)
Rotational constants (GHz): 1.746, 0.242, 0.221

26
COc1ccc(NC(=O)NSC)cc1
H 2.1086 -0.8045 -2.5815
H 0.3436 -1.5503 1.5828
H -2.9438 -3.1350 3.1923
H 0.0875 2.8368 -1.5999
C -0.7708 -0.1048 2.4288
C -2.0186 -3.3137 2.6510
C -0.0205 1.2931 -0.1332
H 0.1456 2.9427 -3.8764
C 1.1473 1.0751 -2.2410
H 1.6583 2.9879 -4.8076
H -2.0799 -2.9009 1.6467
H -1.8362 -4.3861 2.5908
C 1.1127 -0.7549 -0.6801
C 0.3836 1.8278 -1.3584
C 1.5123 -0.2257 -1.8913
C 0.3413 -0.0025 0.2123
H 1.6384 3.5559 -3.1239
S -0.6150 -2.6122 3.5397
O 1.5850 1.5084 -3.4559
N -0.0247 -0.6260 1.4198
H -0.6106 1.8828 0.5474
N -0.9493 -0.9726 3.5114
H -1.5673 -0.5891 4.2082
C 1.2296 2.8256 -3.8245
O -1.2591 1.0074 2.4608
H 1.4019 -1.7653 -0.4183

COc1ccc(NC(=O)Nc2ccccc2)cc1, C14H14N2O2

Harmonic vibrations (cm^-1): 16, 23, 35, 56, 71, 93, 142, 179, 234, 250, 259, 325, 338, 363, 397, 412, 421, 431, 486, 499, 511, 529, 551, 599, 626, 645, 693, 703, 739, 758, 764, 794, 826, 844, 848, 867, 906, 917, 956, 977, 982, 1003, 1011, 1025, 1031, 1055, 1081, 1110, 1123, 1172, 1183, 1188, 1200, 1213, 1251, 1269, 1285, 1305, 1330, 1341, 1346, 1361, 1424, 1472, 1480, 1481, 1508, 1517, 1536, 1557, 1583, 1628, 1647, 1655, 1665, 1768, 3024, 3094, 3162, 3163, 3186, 3190, 3192, 3194, 3210, 3211, 3224, 3255, 3614, 3634
Zero-point energy: 161.9 kcal/mol
Entropy at 298.15 K (vibrations below 60 cm^-1 counted as 60): 534.2 J/(mol K)
Rotational constants (GHz): 0.812, 0.195, 0.166

32
COc1ccc(NC(=O)Nc2ccccc2)cc1
O 0.3542 3.4025 0.8965
H -3.2427 -4.2905 -3.2604
H -2.7555 -2.0639 -0.5089
H -1.3574 -0.4213 -4.2086
C 3.9193 0.4306 3.3766
H -3.9841 -3.2146 -2.0564
C -1.9481 -0.0855 -0.4161
C 1.7659 0.9597 1.6737
H 1.8112 2.9453 2.4771
H 3.8610 -1.5567 2.5590
C -1.5131 -0.3146 -3.1451
C 2.2592 1.9672 2.5035
C -1.3557 0.9657 -1.1042
H 3.7097 2.4759 3.9819
H 0.3919 0.3100 0.2989
H -2.1408 0.0204 0.6428
C 2.3527 -0.3082 1.7043
C 0.0555 2.3048 0.4672
H -1.2884 3.0342 -0.8070
H 1.9690 -1.0889 1.0589
H 4.7533 0.2315 4.0336
C -3.0441 -3.5363 -2.5070
C 3.4196 -0.5702 2.5501
H -2.3947 -3.9538 -1.7359
C -2.3031 -1.2632 -1.0724
O -2.4120 -2.4662 -3.1837
C -1.1384 0.8375 -2.4791
C 3.3319 1.6889 3.3444
C -2.0916 -1.3754 -2.4436
N -0.9945 2.1534 -0.4215
N 0.6812 1.1321 0.8009
H -0.6715 1.6495 -3.0196